## Calculated bond strengths of C#CCC(=O)OCC (gas phase, 298.15 K, ±0.5 kcal/mol)

bond  radicals formed                           bond dissociation enthalpy (kcal/mol)
C-H   [C]#CCC(=O)OCC + hydrogen atom ([H])      133.7
C-C   [C]#C + [CH2]C(=O)OCC                     118.6
C-H   C#CCC(=O)OC[CH2] + hydrogen atom ([H])    102.8
C-O   C#CC[C]=O + CC[O]                         100.1
C-H   C#CCC(=O)O[CH]C + hydrogen atom ([H])     98.0
C-C   C#CCC(=O)O[CH2] + methyl radical ([CH3])  90.6
C-O   C#CCC([O])=O + ethyl radical ([CH2]C)     89.9
C-H   C#C[CH]C(=O)OCC + hydrogen atom ([H])     85.7
C-C   C#C[CH2] + CCO[C]=O                       79.5